## Computed bonds broken and formed (isolated molecules, 298.15 K, bond dissociation enthalpies in kJ/mol, ±2 kJ/mol)

NCCN=CCC=O + OO (hydrogen peroxide) -> O=CCC=NCCO + NO (hydroxylamine): ΔH -94 kJ/mol
  broken: C-N in NCCN=CCC=O 365, O-O in OO (hydrogen peroxide) 210
  formed: C-O in O=CCC=NCCO 403, N-O in NO (hydroxylamine) 266